Calculated positions (bohr), relaxed molecules. Atoms in the order of the SMILES, hydrogens last

**NC(=O)CC(=O)/N=C/C1CC1**

Bonds of each atom but hydrogen, with their lengths:
N1: C2 2.553, H12 1.897, H13 1.903
C2: N1 2.553, O3 2.300, C4 2.873
O3: C2 2.300
C4: C2 2.873, C5 2.850, H14 2.067, H15 2.053
C5: C4 2.850, O6 2.295, N7 2.657
O6: C5 2.295
N7: C5 2.657, C8 2.413
C8: N7 2.413, C9 2.753, H16 2.068
C9: C8 2.753, C10 2.864, C11 2.863, H17 2.040
C10: C9 2.864, C11 2.810, H18 2.037, H19 2.040
C11: C9 2.863, C10 2.810, H20 2.040, H21 2.038

Double bonds: C2=O3, C5=O6, N7=C8

N7=C8 E: C5 and C9 on opposite sides

{"atoms": ["N", "C", "O", "C", "C", "O", "N", "C", "C", "C", "C", "H", "H", "H", "H", "H", "H", "H", "H", "H", "H"],
 "positions": [[1.249, -0.25, -7.487], [2.187, -2.157, -6.072], [3.965, -3.466, -6.716], [0.819, -2.734, -3.612], [-0.575, -0.646, -2.264], [-1.368, 1.266, -3.255], [-1.035, -1.231, 0.287], [-0.724, 0.563, 1.87], [-1.246, 0.261, 4.556], [-2.209, 2.556, 5.973], [0.424, 1.673, 6.404], [2.198, 0.204, -9.065], [-0.003, 0.954, -6.71], [-0.583, -4.199, -4.012], [2.172, -3.595, -2.33], [-0.04, 2.413, 1.248], [-1.95, -1.571, 5.112], [-3.605, 2.202, 7.414], [-2.487, 4.265, 4.895], [1.946, 2.782, 5.62], [0.86, 0.711, 8.147]]}

**C[S@@](=O)c1cc[nH]c(=O)c1**

Bonds of each atom but hydrogen, with their lengths:
C1: S2 3.404, H11 2.055, H12 2.055, H13 2.056
S2: C1 3.404, O3 2.795, C4 3.402
O3: S2 2.795
C4: S2 3.402, C5 2.685, C10 2.565
C5: C4 2.685, C6 2.561, H14 2.038
C6: C5 2.561, N7 2.575, H15 2.038
N7: C6 2.575, C8 2.635, H16 1.905
C8: N7 2.635, O9 2.306, C10 2.742
O9: C8 2.306
C10: C4 2.565, C8 2.742, H17 2.042

Double bonds: S2=O3, C8=O9
Aromatic bonds: C4:C5, C4:C10, C5:C6, C6:N7, N7:C8, C8:C10

{"atoms": ["C", "S", "O", "C", "C", "C", "N", "C", "O", "C", "H", "H", "H", "H", "H", "H", "H"],
 "positions": [[-1.503, -3.175, -3.592], [-3.403, -2.081, -0.988], [-3.641, -4.234, 0.779], [-1.016, -0.015, 0.28], [0.408, -0.916, 2.37], [2.191, 0.655, 3.324], [2.58, 2.983, 2.295], [1.259, 3.997, 0.253], [1.764, 6.102, -0.541], [-0.673, 2.318, -0.73], [-2.635, -4.57, -4.589], [-1.059, -1.59, -4.822], [0.203, -4.037, -2.835], [0.031, -2.758, 3.157], [3.373, 0.169, 4.912], [3.918, 4.132, 3.014], [-1.796, 3.022, -2.284]]}